# Bond lengths and angles (computed, gas phase, atoms numbered as in the SMILES, hydrogens last)

## N#CC/C=C/[C@H]1C[C@@H]1c1ccccc1

bond: length (Å)
N1#C2: 1.156
C2-C3: 1.467
C3-C4: 1.503
C4=C5: 1.333
C5-C6: 1.469
C6-C7: 1.511
C7-C8: 1.495
C8-C9: 1.490
C9:C10: 1.397
C10:C11: 1.389
C11:C12: 1.392
C12:C13: 1.389
C13:C14: 1.392
C8-C6: 1.516
C14:C9: 1.393

angle: value (degrees)
N1-C2-C3: 179.1
C2-C3-C4: 111.9
C3-C4-C5: 123.1
C4-C5-C6: 124.4
C5-C6-C7: 119.8
C5-C6-C8: 119.1
C7-C6-C8: 59.2
C6-C7-C8: 60.6
C7-C8-C9: 121.4
C7-C8-C6: 60.2
C9-C8-C6: 119.3
C8-C9-C10: 119.6
C8-C9-C14: 121.7
C10-C9-C14: 118.8

## N#CC/C=C\[C@H]1C[C@H]1c1ccccc1

bond: length (Å)
N1#C2: 1.157
C2-C3: 1.466
C3-C4: 1.513
C4=C5: 1.335
C5-C6: 1.471
C6-C7: 1.510
C7-C8: 1.494
C8-C9: 1.490
C9:C10: 1.398
C10:C11: 1.388
C11:C12: 1.392
C12:C13: 1.389
C13:C14: 1.393
C8-C6: 1.525
C14:C9: 1.393

angle: value (degrees)
N1-C2-C3: 178.0
C2-C3-C4: 111.3
C3-C4-C5: 123.5
C4-C5-C6: 124.9
C5-C6-C7: 119.2
C5-C6-C8: 118.9
C7-C6-C8: 59.0
C6-C7-C8: 61.0
C7-C8-C9: 122.1
C7-C8-C6: 60.0
C9-C8-C6: 119.8
C8-C9-C10: 119.1
C8-C9-C14: 121.9
C10-C9-C14: 119.0

## N#CC/C=C\[C@H]1C[C@@H]1c1ccccc1

bond: length (Å)
N1#C2: 1.156
C2-C3: 1.466
C3-C4: 1.512
C4=C5: 1.335
C5-C6: 1.469
C6-C7: 1.513
C7-C8: 1.495
C8-C9: 1.491
C9:C10: 1.394
C10:C11: 1.391
C11:C12: 1.391
C12:C13: 1.391
C13:C14: 1.390
C8-C6: 1.515
C14:C9: 1.396

angle: value (degrees)
N1-C2-C3: 178.2
C2-C3-C4: 111.8
C3-C4-C5: 123.6
C4-C5-C6: 125.8
C5-C6-C7: 119.2
C5-C6-C8: 118.8
C7-C6-C8: 59.2
C6-C7-C8: 60.5
C7-C8-C9: 120.5
C7-C8-C6: 60.4
C9-C8-C6: 119.1
C8-C9-C10: 120.6
C8-C9-C14: 120.4
C10-C9-C14: 119.0

## N#Cc1ccc([C@H]2C[C@H]2/C=C/[C@H]2CO2)cc1

bond: length (Å)
N1#C2: 1.158
C2-C3: 1.434
C3:C4: 1.394
C4:C5: 1.389
C5:C6: 1.394
C6-C7: 1.489
C7-C8: 1.496
C8-C9: 1.510
C9-C10: 1.470
C10=C11: 1.335
C11-C12: 1.470
C12-C13: 1.465
C13-O14: 1.426
C6:C15: 1.398
C15:C16: 1.385
C16:C3: 1.397
C9-C7: 1.521
O14-C12: 1.437

angle: value (degrees)
N1-C2-C3: 179.9
C2-C3-C4: 120.0
C2-C3-C16: 120.0
C4-C3-C16: 120.1
C3-C4-C5: 119.7
C4-C5-C6: 120.9
C5-C6-C7: 121.6
C5-C6-C15: 118.8
C7-C6-C15: 119.6
C6-C7-C8: 121.5
C6-C7-C9: 120.4
C8-C7-C9: 60.1
C7-C8-C9: 60.8
C8-C9-C10: 119.5

## N#Cc1ccc([C@H]2C[C@H]2/C=C\[C@@H]2CO2)cc1

bond: length (Å)
N1#C2: 1.158
C2-C3: 1.434
C3:C4: 1.397
C4:C5: 1.385
C5:C6: 1.398
C6-C7: 1.488
C7-C8: 1.495
C8-C9: 1.511
C9-C10: 1.472
C10=C11: 1.338
C11-C12: 1.472
C12-C13: 1.466
C13-O14: 1.425
C6:C15: 1.393
C15:C16: 1.389
C16:C3: 1.394
C9-C7: 1.524
O14-C12: 1.438

angle: value (degrees)
N1-C2-C3: 179.9
C2-C3-C4: 120.0
C2-C3-C16: 120.0
C4-C3-C16: 120.1
C3-C4-C5: 119.6
C4-C5-C6: 121.0
C5-C6-C7: 119.3
C5-C6-C15: 118.8
C7-C6-C15: 121.9
C6-C7-C8: 121.9
C6-C7-C9: 120.1
C8-C7-C9: 60.0
C7-C8-C9: 60.9
C8-C9-C10: 118.4

## N#Cc1ccc([C@H]2C[C@@H]2/C=C/CO)cc1

bond: length (Å)
N1#C2: 1.158
C2-C3: 1.433
C3:C4: 1.395
C4:C5: 1.387
C5:C6: 1.397
C6-C7: 1.479
C7-C8: 1.509
C8-C9: 1.492
C9-C10: 1.479
C10=C11: 1.334
C11-C12: 1.494
C12-O13: 1.422
C6:C14: 1.398
C14:C15: 1.385
C15:C3: 1.396
C9-C7: 1.522

angle: value (degrees)
N1-C2-C3: 179.9
C2-C3-C4: 120.2
C2-C3-C15: 120.0
C4-C3-C15: 119.8
C3-C4-C5: 119.7
C4-C5-C6: 121.2
C5-C6-C7: 119.5
C5-C6-C14: 118.4
C7-C6-C14: 122.1
C6-C7-C8: 121.4
C6-C7-C9: 120.6
C8-C7-C9: 59.0
C7-C8-C9: 60.9
C8-C9-C10: 122.0